Bonds broken and formed, calculated (isolated molecules, 298.15 K, bond dissociation enthalpies in kcal/mol, machine-learned potential, ±0.5 kcal/mol)

C#CCC=CC(=C)CN + OO → C=C(O)CN + C#CCC=CO; broken C-C in C#CCC=CC(=C)CN 113.7, O-O in OO 50.1; formed C-O in C=C(O)CN 111.3, C-O in C#CCC=CO 109.3; ΔH 163.8 - 220.6 = -56.8 kcal/mol

C=C(C#CC)C=CF + N → NF + C=CC(=C)C#CC; broken F-C in C=C(C#CC)C=CF 124.8, N-H in N 107.2; formed F-N in NF 69.7, C-H in C=CC(=C)C#CC 112.5; ΔH 232.0 - 182.2 = 49.8 kcal/mol

C=C(C#CC)C=CN + Br → C=C(Br)C=CN + C#CC; broken C-C in C=C(C#CC)C=CN 125.6, Br-H in Br 87.2; formed C-Br in C=C(Br)C=CN 69.5, C-H in C#CC 133.4; ΔH 212.8 - 202.9 = 9.9 kcal/mol

C=C(C)C=CC1CC1 + C → CC1CC1 + C=CC(=C)C; broken C-C in C=C(C)C=CC1CC1 110.2, C-H in C 104.7; formed C-C in CC1CC1 98.5, C-H in C=CC(=C)C 111.2; ΔH 214.9 - 209.7 = 5.2 kcal/mol